Bond dissociation enthalpy by substituent (computed, gas phase, 298.15 K, ±0.5 kcal/mol):

substituent: molecule, product, bond dissociation enthalpy (kcal/mol)
methyl: CCC#CCS, C[CH]C#CCS + [H], 88.0
cyclopropyl: SCC#CCC1CC1, SCC#C[CH]C1CC1 + [H], 86.1
tert-butyl: CC(C)(C)CC#CCS, CC(C)(C)[CH]C#CCS + [H], 89.7
nitro: O=[N+]([O-])CC#CCS, O=[N+]([O-])[CH]C#CCS + [H], 86.1
hydroxy: OCC#CCS, O[CH]C#CCS + [H], 83.3
phenyl: SCC#CCc1ccccc1, SCC#C[CH]c1ccccc1 + [H], 78.5
trifluoromethyl: FC(F)(F)CC#CCS, FC(F)(F)[CH]C#CCS + [H], 91.2
methylsulfonyl: CS(=O)(=O)CC#CCS, CS(=O)(=O)[CH]C#CCS + [H], 91.1
ethyl: CCCC#CCS, CC[CH]C#CCS + [H], 88.5
bromo: SCC#CCBr, SCC#C[CH]Br + [H], 87.8
formyl: O=CCC#CCS, O=C[CH]C#CCS + [H], 82.3
carbamoyl: NC(=O)CC#CCS, NC(=O)[CH]C#CCS + [H], 86.3
dimethylamino: CN(C)CC#CCS, CN(C)[CH]C#CCS + [H], 81.0
cyano: N#CCC#CCS, N#C[CH]C#CCS + [H], 83.1
mercapto: SCC#CCS, S[CH]C#CCS + [H], 83.3
hydroxymethyl: OCCC#CCS, OC[CH]C#CCS + [H], 90.3
H: CC#CCS, [CH2]C#CCS + [H], 90.8
fluoro: FCC#CCS, F[CH]C#CCS + [H], 88.5
methoxycarbonyl: COC(=O)CC#CCS, COC(=O)[CH]C#CCS + [H], 84.7
ethynyl: C#CCC#CCS, C#C[CH]C#CCS + [H], 80.2
acetyl: CC(=O)CC#CCS, CC(=O)[CH]C#CCS + [H], 83.2
vinyl: C=CCC#CCS, C=C[CH]C#CCS + [H], 78.8
acetoxy: CC(=O)OCC#CCS, CC(=O)O[CH]C#CCS + [H], 87.0
isopropyl: CC(C)CC#CCS, CC(C)[CH]C#CCS + [H], 89.3
aminomethyl: NCCC#CCS, NC[CH]C#CCS + [H], 89.7
methylthio: CSCC#CCS, CS[CH]C#CCS + [H], 82.1
benzyl: SCC#CCCc1ccccc1, SCC#C[CH]Cc1ccccc1 + [H], 88.6
acetamido: CC(=O)NCC#CCS, CC(=O)N[CH]C#CCS + [H], 81.7
methoxy: COCC#CCS, CO[CH]C#CCS + [H], 84.9
amino: NCC#CCS, N[CH]C#CCS + [H], 81.2
carboxy: O=C(O)CC#CCS, O=C(O)[CH]C#CCS + [H], 84.7
chloro: SCC#CCCl, SCC#C[CH]Cl + [H], 86.6

methylthio: CSCC(N)C[N+](=O)[O-], CSCC(N)[CH][N+](=O)[O-] + [H], 97.0
amino: NCC(N)C[N+](=O)[O-], NCC(N)[CH][N+](=O)[O-] + [H], 98.9
phenyl: NC(Cc1ccccc1)C[N+](=O)[O-], NC([CH][N+](=O)[O-])Cc1ccccc1 + [H], 96.9
methoxy: COCC(N)C[N+](=O)[O-], COCC(N)[CH][N+](=O)[O-] + [H], 98.0
dimethylamino: CN(C)CC(N)C[N+](=O)[O-], CN(C)CC(N)[CH][N+](=O)[O-] + [H], 97.0
acetyl: CC(=O)CC(N)C[N+](=O)[O-], CC(=O)CC(N)[CH][N+](=O)[O-] + [H], 97.2
acetamido: CC(=O)NCC(N)C[N+](=O)[O-], CC(=O)NCC(N)[CH][N+](=O)[O-] + [H], 98.2
carbamoyl: NC(=O)CC(N)C[N+](=O)[O-], NC(=O)CC(N)[CH][N+](=O)[O-] + [H], 98.0
methyl: CCC(N)C[N+](=O)[O-], CCC(N)[CH][N+](=O)[O-] + [H], 98.1
methoxycarbonyl: COC(=O)CC(N)C[N+](=O)[O-], COC(=O)CC(N)[CH][N+](=O)[O-] + [H], 96.7
benzyl: NC(CCc1ccccc1)C[N+](=O)[O-], NC([CH][N+](=O)[O-])CCc1ccccc1 + [H], 97.5
H: CC(N)C[N+](=O)[O-], CC(N)[CH][N+](=O)[O-] + [H], 97.4
mercapto: NC(CS)C[N+](=O)[O-], NC([CH][N+](=O)[O-])CS + [H], 96.8
vinyl: C=CCC(N)C[N+](=O)[O-], C=CCC(N)[CH][N+](=O)[O-] + [H], 97.7
tert-butyl: CC(C)(C)CC(N)C[N+](=O)[O-], CC(C)(C)CC(N)[CH][N+](=O)[O-] + [H], 97.9
cyclopropyl: NC(CC1CC1)C[N+](=O)[O-], NC([CH][N+](=O)[O-])CC1CC1 + [H], 97.3
acetoxy: CC(=O)OCC(N)C[N+](=O)[O-], CC(=O)OCC(N)[CH][N+](=O)[O-] + [H], 98.0
hydroxymethyl: NC(CCO)C[N+](=O)[O-], NC([CH][N+](=O)[O-])CCO + [H], 96.3
trifluoromethyl: NC(C[N+](=O)[O-])CC(F)(F)F, NC([CH][N+](=O)[O-])CC(F)(F)F + [H], 97.2
fluoro: NC(CF)C[N+](=O)[O-], NC([CH][N+](=O)[O-])CF + [H], 96.9
methylsulfonyl: CS(=O)(=O)CC(N)C[N+](=O)[O-], CS(=O)(=O)CC(N)[CH][N+](=O)[O-] + [H], 97.8
ethynyl: C#CCC(N)C[N+](=O)[O-], C#CCC(N)[CH][N+](=O)[O-] + [H], 97.7
bromo: NC(CBr)C[N+](=O)[O-], NC([CH][N+](=O)[O-])CBr + [H], 98.0
carboxy: NC(CC(=O)O)C[N+](=O)[O-], NC([CH][N+](=O)[O-])CC(=O)O + [H], 97.8
aminomethyl: NCCC(N)C[N+](=O)[O-], NCCC(N)[CH][N+](=O)[O-] + [H], 97.1
formyl: NC(CC=O)C[N+](=O)[O-], NC([CH][N+](=O)[O-])CC=O + [H], 97.4
cyano: N#CCC(N)C[N+](=O)[O-], N#CCC(N)[CH][N+](=O)[O-] + [H], 98.2
ethyl: CCCC(N)C[N+](=O)[O-], CCCC(N)[CH][N+](=O)[O-] + [H], 96.7
isopropyl: CC(C)CC(N)C[N+](=O)[O-], CC(C)CC(N)[CH][N+](=O)[O-] + [H], 96.6
hydroxy: NC(CO)C[N+](=O)[O-], NC([CH][N+](=O)[O-])CO + [H], 97.4
chloro: NC(CCl)C[N+](=O)[O-], NC([CH][N+](=O)[O-])CCl + [H], 97.0
nitro: NC(C[N+](=O)[O-])C[N+](=O)[O-], NC([CH][N+](=O)[O-])C[N+](=O)[O-] + [H], 98.6

nitro: O=[N+]([O-])PCCc1ccccc1, O=[N+]([O-])P[CH]Cc1ccccc1 + [H], 96.8
trimethylsilyl: C[Si](C)(C)PCCc1ccccc1, C[Si](C)(C)P[CH]Cc1ccccc1 + [H], 93.6
phenyl: c1ccc(CCPc2ccccc2)cc1, [CH](Cc1ccccc1)Pc1ccccc1 + [H], 95.4
propargyl: C#CCPCCc1ccccc1, C#CCP[CH]Cc1ccccc1 + [H], 96.6
H: PCCc1ccccc1, P[CH]Cc1ccccc1 + [H], 96.8
cyclobutyl: c1ccc(CCPC2CCC2)cc1, [CH](Cc1ccccc1)PC1CCC1 + [H], 96.2